## Proton affinities (computed, isolated molecules, 298.15 K, machine-learned potential, ±2 kJ/mol)

### C#Cc1cc(Cl)cnn1

ion formed	atom	proton affinity (kJ/mol)
C#Cc1cc(Cl)cn[nH+]1	N	908.1
C#Cc1cc(Cl)c[nH+]n1	N	892.7

### C#Cc1cc(F)c(CC)c(C(=O)N(C)C=C)c1C(=C)S(N)(=O)=O

ion formed	atom	proton affinity (kJ/mol)
C#Cc1cc(F)c(CC)c(C(=[OH+])N(C)C=C)c1C(=C)S(N)(=O)=O	O	940.8

### C#Cc1cc(NN)ns1

ion formed	atom	proton affinity (kJ/mol)
C#Cc1cc(NN)[nH+]s1	N	931.6
C#Cc1cc(N[NH3+])ns1	N	881.0
C#Cc1cc([NH2+]N)ns1	N	854.9

### C#Cc1cc(O)c(Cl)c(CNN)n1

ion formed	atom	proton affinity (kJ/mol)
C#Cc1cc(O)c(Cl)c(CNN)[nH+]1	N	972.0
C#Cc1cc(O)c(Cl)c(CN[NH3+])n1	N	948.0
C#Cc1cc(O)c(Cl)c(C[NH2+]N)n1	N	939.7
C#Cc1cc([OH2+])c(Cl)c(CNN)n1	O	706.1

### C#Cc1cc(OB(O)O)cnc1NC(=O)CC

ion formed	atom	proton affinity (kJ/mol)
C#Cc1cc(OB(O)O)c[nH+]c1NC(=O)CC	N	926.9
C#Cc1cc(OB(O)O)cnc1NC(=[OH+])CC	O	916.7
C#Cc1cc([OH+]B(O)O)cnc1NC(=O)CC	O	740.9
C#Cc1cc(OB(O)[OH2+])cnc1NC(=O)CC	O	716.7

### C#Cc1cc(OC)co1

ion formed	atom	proton affinity (kJ/mol)
C#Cc1cc([OH+]C)co1	O	755.0